**Conformers (calculated, isolated molecules, atoms numbered as in the SMILES, hydrogens last, ±0.4 kJ/mol)**

**C=C(CO/C=C\C(=O)O)SC**

conformer: shape | energy above the lowest (kJ/mol)
1: C1-C2-C3-O4 -130°; C2-C3-O4-C5 65°; C3-O4-C5-C6 -165°; C5-C6-C7-O8 4°; C6-C7-O9-H18 -179° | 0.0
2: C1-C2-C3-O4 109°; C2-C3-O4-C5 -175°; C3-O4-C5-C6 -171°; C5-C6-C7-O8 3°; C6-C7-O9-H18 -180° | 6.7
3: C1-C2-C3-O4 126°; C2-C3-O4-C5 174°; C3-O4-C5-C6 -155°; C5-C6-C7-O8 178°; C6-C7-O9-H18 -3° | 7.5
4: C1-C2-C3-O4 121°; C2-C3-O4-C5 93°; C3-O4-C5-C6 -167°; C5-C6-C7-O8 178°; C6-C7-O9-H18 -2° | 7.7
5: C1-C2-C3-O4 3°; C2-C3-O4-C5 79°; C3-O4-C5-C6 -172°; C5-C6-C7-O8 -178°; C6-C7-O9-H18 180° | 7.8

**C=C(CO/C=C\C(=O)O)[Si](C)(C)C**

1: C1-C2-C3-O4 -131°; C2-C3-O4-C5 78°; C3-O4-C5-C6 -171°; C5-C6-C7-O8 6°; C6-C7-O9-H20 -179° | 0.0
2: C1-C2-C3-O4 128°; C2-C3-O4-C5 -71°; C3-O4-C5-C6 173°; C5-C6-C7-O8 -178°; C6-C7-O9-H20 2° | 2.1
3: C1-C2-C3-O4 134°; C2-C3-O4-C5 172°; C3-O4-C5-C6 -178°; C5-C6-C7-O8 1°; C6-C7-O9-H20 180° | 3.1
4: C1-C2-C3-O4 129°; C2-C3-O4-C5 166°; C3-O4-C5-C6 164°; C5-C6-C7-O8 178°; C6-C7-O9-H20 0° | 6.1